Distorted molecules, calculated positions (Å) and forces (eV/Å, ±0.009). Atoms in the order of the SMILES, hydrogens last

## Nc1ccc(CO[P@@](=O)(O)OP(=O)(O)O)cc1

Energy above the relaxed shape: 2.584 eV

28
positions, forces
N -3.139 0.205 0.894 7.452 0.008 -2.270
C -2.171 -0.043 -0.240 0.745 -0.830 0.267
C -1.752 1.015 -1.091 -0.372 -3.788 2.177
C -0.594 0.760 -1.805 0.506 5.058 -3.964
C 0.129 -0.351 -1.927 -1.877 -3.341 3.487
C 1.524 -0.338 -2.284 0.741 0.191 -0.569
O 2.325 0.464 -1.387 0.269 -0.466 1.016
P 2.320 0.062 0.135 -1.086 8.556 -0.456
O 2.318 -1.279 0.464 0.510 -6.719 1.504
O 3.437 1.048 0.727 -1.393 -0.787 1.852
O 0.919 0.733 0.714 1.131 -0.464 0.282
P 0.563 0.500 2.316 -3.997 0.258 -4.831
O 1.613 1.058 3.063 2.789 1.208 2.692
O 0.235 -1.012 2.307 1.585 -1.981 0.048
O -0.859 1.192 2.421 0.824 -0.530 0.272
C -0.391 -1.452 -1.107 2.844 0.712 -2.560
C -1.456 -1.373 -0.347 -3.778 4.762 1.177
H -3.574 -0.588 1.082 -2.676 -4.090 1.219
H -3.688 0.903 0.634 -3.218 3.536 -1.036
H -2.290 1.897 -1.002 -0.364 1.765 -0.338
H -0.176 1.610 -2.528 -1.033 -1.309 1.868
H 1.926 -1.312 -2.429 0.444 -0.877 0.453
H 1.681 0.152 -3.188 0.161 0.949 -1.669
H 3.181 1.193 1.729 0.595 -0.270 -2.431
H 1.025 -1.524 1.898 -1.565 0.995 0.654
H -1.625 0.783 1.942 0.506 0.047 0.309
H 0.197 -2.328 -1.070 0.483 -1.019 -0.097
H -1.848 -2.105 0.274 -0.225 -1.574 0.944

## O=[N+]([O-])/C=C/C=C/OC(F)(F)F

Energy above the relaxed shape: 0.972 eV

16
positions, forces
O -2.461 1.556 -2.598 -0.518 -1.081 1.326
N -3.107 0.868 -1.787 -2.573 0.378 -1.083
O -4.383 0.751 -1.872 3.080 -0.081 0.725
C -2.402 0.161 -0.679 -1.639 0.954 -1.358
C -1.100 0.305 -0.702 2.713 -0.886 2.459
C -0.317 -0.299 0.437 -0.440 1.141 -2.903
C 0.990 -0.221 0.443 3.446 1.905 -0.574
O 1.757 -0.768 1.466 -0.233 -0.306 -0.473
C 3.134 -0.654 1.418 -2.318 3.014 -1.233
F 3.520 0.623 1.552 -0.131 0.674 -0.349
F 3.535 -1.206 2.490 1.446 -2.355 0.506
F 3.602 -0.993 0.205 0.229 -1.119 1.248
H -3.010 -0.353 0.073 0.169 0.370 -0.688
H -0.500 0.853 -1.429 -0.710 -0.126 0.011
H -0.760 -0.887 1.148 -1.367 -1.238 1.616
H 1.608 0.459 -0.241 -1.154 -1.245 0.772

## COc1ccc(C(CB(O)O)(OC)OC)cc1

Energy above the relaxed shape: 1.547 eV

34
positions, forces
C -0.321 2.669 4.718 0.858 -3.461 0.220
O -1.265 2.007 3.889 -1.101 0.772 0.235
C -0.873 1.485 2.715 2.458 0.390 0.803
C -1.777 0.862 1.933 -3.327 -0.250 1.063
C -1.461 0.179 0.814 0.023 0.005 -2.348
C -0.175 0.220 0.325 2.204 -0.501 0.721
C 0.214 -0.520 -0.976 -2.001 -0.225 1.249
C 0.191 -2.058 -0.795 -2.351 0.358 1.501
B 0.123 -2.980 -2.030 -0.666 0.960 -1.727
O -0.502 -2.657 -3.218 -0.674 1.275 0.908
O 0.740 -4.153 -2.011 0.971 -1.291 1.049
O 1.394 -0.004 -1.290 4.312 -0.658 -2.849
C 2.079 -0.691 -2.471 -3.188 0.271 0.312
O -0.698 -0.230 -2.009 -1.529 0.760 -1.000
C -0.812 1.196 -2.431 5.259 -1.464 5.236
C 0.857 0.799 1.140 -2.728 0.133 -0.310
C 0.460 1.464 2.327 0.428 -1.051 -1.685
H 0.420 1.851 5.028 -0.615 1.267 -0.164
H 0.218 3.427 4.216 0.271 1.073 -0.404
H -0.863 2.947 5.595 -0.222 0.601 0.308
H -2.811 0.886 2.290 0.269 -0.049 -0.192
H -2.214 -0.220 0.127 0.004 -0.077 0.609
H -0.773 -2.308 -0.169 1.536 0.489 -1.127
H 0.978 -2.365 -0.137 0.611 0.026 0.375
H -0.911 -1.761 -3.071 0.556 -1.005 -0.370
H 0.573 -4.654 -2.795 -0.103 -0.365 -0.644
H 2.319 -1.717 -2.271 0.089 -0.432 0.555
H 1.429 -0.701 -3.400 0.492 0.281 1.256
H 2.944 -0.160 -2.670 1.563 1.199 -0.093
H -1.548 1.219 -3.064 -3.759 0.208 -3.738
H 0.207 1.485 -2.777 -1.071 0.098 -0.166
H -1.041 1.770 -1.513 0.044 -0.050 -0.581
H 1.852 0.777 0.759 0.528 0.122 0.182
H 1.214 1.905 2.902 0.859 0.595 0.819

## C#CCc1ccc(C(F)F)o1

Energy above the relaxed shape: 0.316 eV

17
positions, forces
C 2.418 -2.366 2.065 2.088 -0.764 0.490
C 1.354 -2.009 1.669 -1.400 0.356 -0.341
C 0.025 -1.583 1.238 -0.882 -1.185 0.219
C 0.079 -0.415 0.351 0.382 0.501 -0.633
C 1.132 0.302 -0.146 -4.968 0.942 -1.142
C 0.503 1.300 -1.009 0.368 -0.532 0.684
C -0.829 1.127 -0.939 -0.569 -1.542 0.653
C -2.025 1.742 -1.574 1.701 1.604 0.789
F -1.556 2.630 -2.493 -0.251 -0.063 -0.166
F -2.701 2.478 -0.641 -0.227 -0.387 -0.308
O -1.129 0.038 -0.111 0.903 0.714 -0.337
H 3.401 -2.728 2.343 -0.774 0.331 -0.126
H -0.510 -2.442 0.725 0.628 0.916 0.495
H -0.593 -1.335 2.116 0.206 -0.137 -0.182
H 2.109 0.159 -0.001 3.371 -0.556 0.642
H 0.998 2.044 -1.574 0.300 0.502 -0.413
H -2.672 1.060 -2.056 -0.876 -0.700 -0.324

## C=C[C@@H](N)OC/C=C/c1cccs1

Energy above the relaxed shape: 0.177 eV

26
positions, forces
C -0.471 2.830 -1.531 0.005 0.017 -0.012
C 0.835 2.980 -1.735 -0.020 -0.003 -0.033
C 1.889 2.092 -1.130 -0.023 0.081 -0.030
N 2.660 2.858 -0.199 -3.282 2.556 -1.872
O 1.321 0.950 -0.495 -0.003 0.004 -0.002
C 0.996 -0.076 -1.408 0.008 -0.014 -0.008
C 0.156 -1.115 -0.747 0.025 0.047 -0.017
C -0.284 -1.035 0.513 -0.012 0.004 0.051
C -1.117 -2.021 1.179 -0.007 -0.008 0.004
C -1.587 -1.956 2.468 0.013 0.028 0.006
C -2.385 -3.073 2.833 0.003 -0.014 -0.030
C -2.511 -3.973 1.814 0.009 0.022 -0.005
S -1.662 -3.468 0.412 -0.010 -0.001 0.021
H -0.850 2.021 -0.923 -0.008 -0.017 0.012
H -1.184 3.515 -1.966 0.004 0.001 0.002
H 1.212 3.795 -2.340 0.002 -0.008 0.007
H 2.567 1.741 -1.918 -0.001 -0.001 0.004
H 3.302 2.322 0.206 3.340 -2.679 2.000
H 2.057 3.230 0.524 -0.025 0.047 -0.085
H 0.454 0.333 -2.269 0.005 -0.003 0.010
H 1.916 -0.533 -1.798 -0.006 0.005 0.002
H -0.100 -1.967 -1.367 -0.009 -0.023 -0.012
H -0.010 -0.173 1.108 -0.002 -0.011 -0.010
H -1.362 -1.128 3.124 -0.001 -0.015 -0.015
H -2.844 -3.202 3.800 -0.001 0.001 0.007
H -3.055 -4.901 1.808 -0.004 -0.014 0.004

## Cl[C@@H]1C=CC1

Energy above the relaxed shape: 1.540 eV

10
positions, forces
Cl 0.541 -1.435 -1.800 0.743 0.660 0.176
C 0.635 -0.031 -0.655 -3.794 -0.300 -2.053
C 0.796 -0.328 0.706 3.887 -1.541 1.815
C -0.306 0.053 1.233 -2.842 0.956 -4.334
C -0.836 0.395 -0.282 3.005 -5.429 3.672
H 1.111 0.847 -0.964 1.415 0.623 -1.313
H 1.699 -0.595 1.148 1.414 -0.780 0.902
H -0.688 0.152 2.159 -1.133 0.322 2.831
H -1.626 -0.138 -0.668 -1.384 -1.981 -0.698
H -1.079 1.295 -0.419 -1.313 7.472 -0.995